# Enthalpies of isomers, calculated (gas phase, 298.15 K, from a machine-learned potential, ±0.3 kcal/mol)

## C15H14N8O

isomer	relative enthalpy (kcal/mol)
NNc1cnccc1/N=C\c1cncc(COc2cncnc2)n1	2.8
NNc1cnccc1/N=C/c1cncc(COc2cncnc2)n1	0.0

## C14H23N3OS

isomer	relative enthalpy (kcal/mol)
NN[C@@H]1COC[C@@]2(SCc3cc[nH]c3)CCCC[C@H]12	7.3
NN[C@@H]1COC[C@]2(SCc3cc[nH]c3)CCCC[C@H]12	4.4
NN[C@@H]1COC[C@]2(SCc3cc[nH]c3)CCCC[C@@H]12	2.0
NN[C@@H]1COC[C@@]2(SCc3cc[nH]c3)CCCC[C@@H]12	0.0